Conformers, calculated (isolated molecules, atoms numbered as in the SMILES, hydrogens last, from a machine-learned potential, ±0.004 eV):

**CC(=O)OCC(=O)CS(C)(=O)=O**

| conformer | shape | relative energy (eV) |
| --- | --- | --- |
| 1 | C1-C2-O4-C5 176°; C2-O4-C5-C6 -69°; O4-C5-C6-O7 -6°; C5-C6-C8-S9 -75°; C6-C8-S9-C10 -51° | 0.000 |
| 2 | C1-C2-O4-C5 179°; C2-O4-C5-C6 -62°; O4-C5-C6-O7 -37°; C5-C6-C8-S9 81°; C6-C8-S9-C10 70° | 0.053 |
| 3 | C1-C2-O4-C5 175°; C2-O4-C5-C6 61°; O4-C5-C6-O7 -158°; C5-C6-C8-S9 94°; C6-C8-S9-C10 71° | 0.054 |
| 4 | C1-C2-O4-C5 174°; C2-O4-C5-C6 59°; O4-C5-C6-O7 -156°; C5-C6-C8-S9 95°; C6-C8-S9-C10 72° | 0.054 |

**CS(=O)(=O)C[C@H](N)CC(=O)O**

| conformer | shape | relative energy (eV) |
| --- | --- | --- |
| 1 | C1-S2-C5-C6 176°; S2-C5-C6-N7 -75°; C5-C6-N7-H18 168°; C5-C6-C8-C9 55°; C6-C8-C9-O10 -138°; hydrogen bond N7-H···O4 2.13 Å; hydrogen bond O11-H···N7 1.79 Å | 0.000 |
| 2 | C1-S2-C5-C6 175°; S2-C5-C6-N7 -79°; C5-C6-N7-H18 56°; C5-C6-C8-C9 -178°; C6-C8-C9-O10 4°; hydrogen bond N7-H···O4 2.21 Å | 0.059 |
| 3 | C1-S2-C5-C6 169°; S2-C5-C6-N7 -177°; C5-C6-N7-H18 63°; C5-C6-C8-C9 60°; C6-C8-C9-O10 6° | 0.063 |
| 4 | C1-S2-C5-C6 172°; S2-C5-C6-N7 -79°; C5-C6-N7-H18 60°; C5-C6-C8-C9 64°; C6-C8-C9-O10 -3° | 0.065 |
| 5 | C1-S2-C5-C6 174°; S2-C5-C6-N7 -80°; C5-C6-N7-H18 177°; C5-C6-C8-C9 63°; C6-C8-C9-O10 -66°; hydrogen bond N7-H···O3 2.20 Å | 0.083 |

**C[C@H](C=O)/C=C\CF**

| conformer | shape | relative energy (eV) |
| --- | --- | --- |
| 1 | C1-C2-C3-O4 -6°; C1-C2-C5-C6 -140°; C5-C6-C7-F8 127° | 0.000 |
| 2 | C1-C2-C3-O4 -120°; C1-C2-C5-C6 -92°; C5-C6-C7-F8 18° | 0.040 |
| 3 | C1-C2-C3-O4 1°; C1-C2-C5-C6 76°; C5-C6-C7-F8 -132° | 0.062 |
| 4 | C1-C2-C3-O4 -159°; C1-C2-C5-C6 89°; C5-C6-C7-F8 -33° | 0.084 |
| 5 | C1-C2-C3-O4 31°; C1-C2-C5-C6 81°; C5-C6-C7-F8 -6° | 0.116 |

**NC[C@H]([SiH3])CBr**

| conformer | shape | relative energy (eV) |
| --- | --- | --- |
| 1 | H7-N1-C2-C3 80°; N1-C2-C3-Si4 56°; C2-C3-C5-Br6 -60° | 0.000 |
| 2 | H7-N1-C2-C3 172°; N1-C2-C3-Si4 -47°; C2-C3-C5-Br6 -62° | 0.012 |
| 3 | H7-N1-C2-C3 77°; N1-C2-C3-Si4 -171°; C2-C3-C5-Br6 71° | 0.034 |
| 4 | H7-N1-C2-C3 68°; N1-C2-C3-Si4 72°; C2-C3-C5-Br6 -57° | 0.055 |
| 5 | H7-N1-C2-C3 69°; N1-C2-C3-Si4 -176°; C2-C3-C5-Br6 -176° | 0.080 |

**CC(=O)O[C@H](CO)CC[N+](=O)[O-]**

| conformer | shape | relative energy (eV) |
| --- | --- | --- |
| 1 | C1-C2-O4-C5 173°; C2-O4-C5-C6 57°; O4-C5-C6-O7 -96°; C5-C6-O7-H19 60°; O4-C5-C8-C9 -62°; hydrogen bond O7-H···O3 1.89 Å | 0.000 |
| 2 | C1-C2-O4-C5 -169°; C2-O4-C5-C6 -80°; O4-C5-C6-O7 90°; C5-C6-O7-H19 -39°; O4-C5-C8-C9 -50°; hydrogen bond O7-H···O3 1.92 Å | 0.018 |
| 3 | C1-C2-O4-C5 -180°; C2-O4-C5-C6 -64°; O4-C5-C6-O7 100°; C5-C6-O7-H19 -54°; O4-C5-C8-C9 66°; hydrogen bond O7-H···O3 1.92 Å | 0.049 |
| 4 | C1-C2-O4-C5 -175°; C2-O4-C5-C6 -84°; O4-C5-C6-O7 178°; C5-C6-O7-H19 -76°; O4-C5-C8-C9 -58° | 0.050 |
| 5 | C1-C2-O4-C5 178°; C2-O4-C5-C6 -77°; O4-C5-C6-O7 -53°; C5-C6-O7-H19 -168°; O4-C5-C8-C9 63° | 0.073 |

**Cc1ccc(C[SiH2]CCl)cc1**

| conformer | shape | relative energy (eV) |
| --- | --- | --- |
| 1 | C4-C5-C6-Si7 -83°; C5-C6-Si7-C8 -56°; C6-Si7-C8-Cl9 -60° | 0.000 |
| 2 | C4-C5-C6-Si7 80°; C5-C6-Si7-C8 53°; C6-Si7-C8-Cl9 178° | 0.059 |
| 3 | C4-C5-C6-Si7 -88°; C5-C6-Si7-C8 -179°; C6-Si7-C8-Cl9 -59° | 0.062 |
| 4 | C4-C5-C6-Si7 -88°; C5-C6-Si7-C8 180°; C6-Si7-C8-Cl9 180° | 0.092 |
| 5 | C4-C5-C6-Si7 -75°; C5-C6-Si7-C8 -57°; C6-Si7-C8-Cl9 75° | 0.112 |